# Bond strengths (computed, isolated molecules, 298.15 K, from a machine-learned potential, ±0.5 kcal/mol)

## CS(=O)(=O)c1cocc1O

| bond | radicals formed | bond dissociation enthalpy (kcal/mol) |
| --- | --- | --- |
| C-S | [CH3] + O=[S](=O)c1cocc1O | 73.9 |
| O-H | CS(=O)(=O)c1cocc1[O] + [H] | 86.6 |
| C-S | C[S](=O)=O + Oc1[c]coc1 | 93.2 |
| C-H | [CH2]S(=O)(=O)c1cocc1O + [H] | 104.4 |
| C-O | CS(=O)(=O)c1[c]coc1 + [OH] | 118.6 |
| C-H | CS(=O)(=O)c1[c]occ1O + [H] | 120.7 |
| C-H | CS(=O)(=O)c1co[c]c1O + [H] | 122.4 |

## COc1ccc(C(C)OC(C)=O)cc1

| bond | radicals formed | bond dissociation enthalpy (kcal/mol) |
| --- | --- | --- |
| C-O | [CH3] + CC(=O)OC(C)c1ccc([O])cc1 | 64.6 |
| C-O | C[CH]c1ccc(OC)cc1 + CC([O])=O | 77.8 |
| C-C | COc1ccc([CH]OC(C)=O)cc1 + [CH3] | 78.2 |
| C-H | COc1ccc([C](C)OC(C)=O)cc1 + [H] | 92.1 |
| C-C | COc1ccc(C(C)O[C]=O)cc1 + [CH3] | 93.5 |
| C-H | [CH2]Oc1ccc(C(C)OC(C)=O)cc1 + [H] | 97.7 |
| C-H | [CH2]C(=O)OC(C)c1ccc(OC)cc1 + [H] | 98.6 |
| C-O | COc1ccc(C(C)[O])cc1 + C[C]=O | 100.8 |
| C-O | C[O] + CC(=O)OC(C)c1cc[c]cc1 | 102.1 |
| C-C | COc1cc[c]cc1 + C[CH]OC(C)=O | 102.2 |
| C-H | [CH2]C(OC(C)=O)c1ccc(OC)cc1 + [H] | 103.1 |
| C-H | COc1c[c]c(C(C)OC(C)=O)cc1 + [H] | 112.3 |
| C-H | COc1[c]cc(C(C)OC(C)=O)cc1 + [H] | 112.7 |

## O=C(O)N1CCCNC1

| bond | radicals formed | bond dissociation enthalpy (kcal/mol) |
| --- | --- | --- |
| C-H | O=C(O)N1[CH]NCCC1 + [H] | 91.4 |
| C-H | O=C(O)N1CC[CH]NC1 + [H] | 94.0 |
| C-H | O=C(O)N1[CH]CCNC1 + [H] | 95.7 |
| C-N | O=[C]O + C1C[N]CNC1 | 98.1 |
| N-H | O=C(O)N1CCC[N]C1 + [H] | 98.2 |
| C-H | O=C(O)N1C[CH]CNC1 + [H] | 101.0 |
| C-O | O=[C]N1CCCNC1 + [OH] | 107.7 |
| O-H | [O]C(=O)N1CCCNC1 + [H] | 108.1 |